Bond dissociation enthalpy by substituent, calculated (isolated molecules, 298.15 K, from a machine-learned potential, ±2 kJ/mol)

substituent: molecule, product, bond dissociation enthalpy (kJ/mol)
H: O=CCCCO, O=C[CH]CCO + [H], 378
carboxy: O=C(O)C(=O)CCCO, O=C(O)C(=O)[CH]CCO + [H], 381
carboxymethyl: O=C(O)CC(=O)CCCO, O=C(O)CC(=O)[CH]CCO + [H], 385
chloro: O=C(Cl)CCCO, O=C(Cl)[CH]CCO + [H], 392
methoxy: COC(=O)CCCO, COC(=O)[CH]CCO + [H], 394
fluoro: O=C(F)CCCO, O=C(F)[CH]CCO + [H], 395

4-aminophenyl: CC(=O)NC(O)(O)Cc1ccc(N)cc1, CC(=O)NC([O])(O)Cc1ccc(N)cc1 + [H], 458
trimethylsilyl: CC(=O)NC(O)(O)C[Si](C)(C)C, CC(=O)NC([O])(O)C[Si](C)(C)C + [H], 459
methylthio: CSCC(O)(O)NC(C)=O, CSCC([O])(O)NC(C)=O + [H], 463
2-oxopropyl: CC(=O)CCC(O)(O)NC(C)=O, CC(=O)CCC([O])(O)NC(C)=O + [H], 465
H: CC(=O)NC(C)(O)O, CC(=O)NC(C)([O])O + [H], 466
propargyl: C#CCCC(O)(O)NC(C)=O, C#CCCC([O])(O)NC(C)=O + [H], 470

tert-butyl: CC(C)(C)c1cccc(S(C)(=O)=O)c1, CC(C)(C)c1[c]c(S(C)(=O)=O)ccc1 + [H], 473
dimethylamino: CN(C)c1cccc(S(C)(=O)=O)c1, CN(C)c1[c]c(S(C)(=O)=O)ccc1 + [H], 473
isopropyl: CC(C)c1cccc(S(C)(=O)=O)c1, CC(C)c1[c]c(S(C)(=O)=O)ccc1 + [H], 476
methylthio: CSc1cccc(S(C)(=O)=O)c1, CSc1[c]c(S(C)(=O)=O)ccc1 + [H], 477
phenyl: CS(=O)(=O)c1cccc(-c2ccccc2)c1, CS(=O)(=O)c1[c]c(-c2ccccc2)ccc1 + [H], 478
aminomethyl: CS(=O)(=O)c1cccc(CN)c1, CS(=O)(=O)c1[c]c(CN)ccc1 + [H], 478
formyl: CS(=O)(=O)c1cccc(C=O)c1, CS(=O)(=O)c1[c]c(C=O)ccc1 + [H], 482
carboxy: CS(=O)(=O)c1cccc(C(=O)O)c1, CS(=O)(=O)c1[c]c(C(=O)O)ccc1 + [H], 483